# (BaO)6 clusters (machine-learned potential, ±0.5 kcal/mol), calculated

isomer  shape    neighbours per atom  relative energy (kcal/mol)
A       compact  3.3                  0
B       compact  3.0                  5
C       compact  3.0                  9
D       round    3.0                  34
E       round    3.0                  35
F       compact  3.3                  48
G       compact  3.0                  49

Isomer A (Å):
12
Ba6O6
O       1.052     -0.504      1.754
Ba     -0.639      1.145      1.916
Ba     -2.433     -0.419     -2.532
Ba      0.959     -0.819     -3.758
Ba      0.177     -1.712     -0.268
O       1.701     -0.016     -1.481
Ba      2.752      0.751      0.686
Ba      0.142      2.042     -1.576
O      -0.730      0.833     -3.600
O       1.023      2.367      0.755
O      -0.707     -2.037     -2.598
O      -1.382      0.346     -0.364

Neighbours:
Ba: 4 with 3 O, 2 with 4 O
O: 4 with 3 Ba, 2 with 4 Ba

Isomer B (Å):
atom,x,y,z
O,-1.057,-2.096,-0.500
Ba,1.296,-2.662,-0.291
Ba,-1.512,-1.724,1.839
O,0.904,-1.945,1.977
Ba,-0.840,-0.427,-2.226
O,1.520,-0.756,-1.752
O,-0.986,0.546,2.459
O,-0.370,1.734,-1.265
Ba,-0.759,2.454,1.003
Ba,1.373,0.216,2.938
Ba,2.047,1.513,-1.129
O,1.594,1.884,1.211

Neighbours:
Ba: 6 with 3 O
O: 6 with 3 Ba

Isomer C (Å):
Ba -2.378 0.650 6.379
O -2.254 -0.349 8.596
Ba 0.110 -0.839 8.576
O 0.102 0.887 10.202
Ba 0.665 3.036 9.157
O 0.460 4.170 6.989
O -1.761 3.244 9.099
Ba -1.909 4.605 7.093
O 0.065 0.609 6.610
Ba -2.274 1.246 10.380
O -1.906 2.856 5.461
Ba 0.482 2.581 5.230

Neighbours:
Ba: 6 with 3 O
O: 6 with 3 Ba